# Electron affinities of radicals, calculated (isolated molecules, 298.15 K, machine-learned potential, ±0.02 eV)

{"radical": "[NH]Cc1cccnc1F", "anion": "[NH-]Cc1cccnc1F", "electron_affinity_ev": 1.335}
{"radical": "N#Cc1cccnc1[NH]", "anion": "N#Cc1cccnc1[NH-]", "electron_affinity_ev": 2.762}
{"radical": "NCc1cccnc1[O]", "anion": "NCc1cccnc1[O-]", "electron_affinity_ev": 2.875}
{"radical": "N#Cc1ncccc1[S]", "anion": "N#Cc1ncccc1[S-]", "electron_affinity_ev": 3.177}
{"radical": "N#Cc1cccnc1[S]", "anion": "N#Cc1cccnc1[S-]", "electron_affinity_ev": 3.189}
{"radical": "N#Cc1ncccc1[O]", "anion": "N#Cc1ncccc1[O-]", "electron_affinity_ev": 3.322}